Electron affinities of radicals (computed, gas phase, 298.15 K, ±0.03 eV):

| radical | anion | electron affinity (eV) |
| --- | --- | --- |
| [CH2]C(=O)Oc1cccc2cc([N+](=O)[O-])[nH]c12 | [CH2-]C(=O)Oc1cccc2cc([N+](=O)[O-])[nH]c12 | 2.819 |
| CC(=O)Oc1cccc2c1[N]C([N+](=O)[O-])=C2 | CC(=O)Oc1cccc2cc([N+](=O)[O-])[n-]c12 | 3.564 |